Calculated reaction enthalpies from bond strengths (gas phase, 298.15 K, bond dissociation enthalpies in kcal/mol, ±0.5 kcal/mol)

CCCNS(=O)(=O)CN + OO → CO + NCS(=O)(=O)NCCO: ΔH -47.8 kcal/mol
  broken: C-C in CCCNS(=O)(=O)CN 90.1, O-O in OO 50.1
  formed: C-O in CO 91.8, C-O in NCS(=O)(=O)NCCO 96.2